## Proton affinities (calculated, isolated molecules, 298.15 K, machine-learned potential, ±0.6 kcal/mol)

### C[Si](C)(C)NC(=O)Nc1ccc([N+](=O)[O-])cc1

ion formed: atom, proton affinity (kcal/mol)
- C[Si](C)(C)NC(=[OH+])Nc1ccc([N+](=O)[O-])cc1: O, 214.0

### Cc1ccc(NC(=O)NCN)cc1

- Cc1ccc(NC(=[OH+])NCN)cc1: O, 230.0
- Cc1ccc(NC(=O)NC[NH3+])cc1: N, 228.3

### Cc1ccc(NC(=O)NCl)cc1

- Cc1ccc(NC(=[OH+])NCl)cc1: O, 212.3